Effects of one substituent (computed, gas phase, 298.15 K, ±0.02 eV)

**Bond dissociation enthalpy**

substituent: molecule, product, bond dissociation enthalpy (eV)
2-oxopropyl: CC(=O)CCC(Br)CN, CC(=O)CC[C](Br)CN + [H], 4.229
isopropyl: CC(C)CC(Br)CN, CC(C)C[C](Br)CN + [H], 4.231
fluoro: NCC(Br)CF, NC[C](Br)CF + [H], 4.308
dimethylamino: CN(C)CC(Br)CN, CN(C)C[C](Br)CN + [H], 4.221
propynyl: CC#CCC(Br)CN, CC#CC[C](Br)CN + [H], 4.273
H: CC(Br)CN, C[C](Br)CN + [H], 4.249
methoxycarbonyl: COC(=O)CC(Br)CN, COC(=O)C[C](Br)CN + [H], 4.230

substituent: molecule, product, bond dissociation enthalpy (eV)
dimethylamino: CN(C)c1cc(C#N)n[nH]1, CN(C)c1[c]c(C#N)n[nH]1 + [H], 5.280
acetamido: CC(=O)Nc1cc(C#N)n[nH]1, CC(=O)Nc1[c]c(C#N)n[nH]1 + [H], 5.298
hydroxymethyl: N#Cc1cc(CO)[nH]n1, N#Cc1[c]c(CO)[nH]n1 + [H], 5.289
methylsulfonyl: CS(=O)(=O)c1cc(C#N)n[nH]1, CS(=O)(=O)c1[c]c(C#N)n[nH]1 + [H], 5.339
fluoro: N#Cc1cc(F)[nH]n1, N#Cc1[c]c(F)[nH]n1 + [H], 5.357
nitro: N#Cc1cc([N+](=O)[O-])[nH]n1, N#Cc1[c]c([N+](=O)[O-])[nH]n1 + [H], 5.381
vinyl: C=Cc1cc(C#N)n[nH]1, C=Cc1[c]c(C#N)n[nH]1 + [H], 5.290
methylthio: CSc1cc(C#N)n[nH]1, CSc1[c]c(C#N)n[nH]1 + [H], 5.291
methyl: Cc1cc(C#N)n[nH]1, Cc1[c]c(C#N)n[nH]1 + [H], 5.286
acetyl: CC(=O)c1cc(C#N)n[nH]1, CC(=O)c1[c]c(C#N)n[nH]1 + [H], 5.290
methoxycarbonyl: COC(=O)c1cc(C#N)n[nH]1, COC(=O)c1[c]c(C#N)n[nH]1 + [H], 5.328
chloro: N#Cc1cc(Cl)[nH]n1, N#Cc1[c]c(Cl)[nH]n1 + [H], 5.342

**Condensation of the acid with methylamine with CN**

substituent: molecule, product, reaction enthalpy (eV)
nitro: O=C(O)N(Cc1ccccc1)[N+](=O)[O-], CNC(=O)N(Cc1ccccc1)[N+](=O)[O-] + O, -0.416
isopropenyl: C=C(C)N(Cc1ccccc1)C(=O)O, C=C(C)N(Cc1ccccc1)C(=O)NC + O, -0.235
H: O=C(O)NCc1ccccc1, CNC(=O)NCc1ccccc1 + O, -0.164
4-chlorophenyl: O=C(O)N(Cc1ccccc1)c1ccc(Cl)cc1, CNC(=O)N(Cc1ccccc1)c1ccc(Cl)cc1 + O, -0.272
methoxymethyl: COCN(Cc1ccccc1)C(=O)O, CNC(=O)N(COC)Cc1ccccc1 + O, -0.243
trimethylsilyl: C[Si](C)(C)N(Cc1ccccc1)C(=O)O, CNC(=O)N(Cc1ccccc1)[Si](C)(C)C + O, -0.222